Computed bonds broken and formed (gas phase, 298.15 K, bond dissociation enthalpies in kJ/mol, ±2 kJ/mol)

COC(=S)Cc1ccncc1 + methane, C → COC(C)=S + Cc1ccncc1
Broken: C-C in COC(=S)Cc1ccncc1 327, C-H in methane, C 438
Formed: C-C in COC(C)=S 379, C-H in Cc1ccncc1 380
ΔH = 765 - 759 = 6 kJ/mol

COCC(=S)COC(F)(F)F + hydrogen sulfide, S → COCS + FC(F)(F)OCC=S
Broken: C-C in COCC(=S)COC(F)(F)F 334, S-H in hydrogen sulfide, S 380
Formed: C-S in COCS 303, C-H in FC(F)(F)OCC=S 382
ΔH = 714 - 685 = 29 kJ/mol